# Conformers (calculated, gas phase, atoms numbered as in the SMILES, hydrogens last, machine-learned potential, ±0.1 kcal/mol)

## CSC[Si](C)(C)[C@@H]1[C@@H](CCl)CO[C@@H]1C#N

conformer: shape | ΔE (kcal/mol)
1: C1-S2-C3-Si4 175°; S2-C3-Si4-C5 47°; C3-Si4-C7-C8 40°; C7-C8-C9-Cl10 54° | 0.00
2: C1-S2-C3-Si4 -178°; S2-C3-Si4-C5 174°; C3-Si4-C7-C8 151°; C7-C8-C9-Cl10 55° | 0.16
3: C1-S2-C3-Si4 -175°; S2-C3-Si4-C5 176°; C3-Si4-C7-C8 152°; C7-C8-C9-Cl10 177° | 0.39
4: C1-S2-C3-Si4 -173°; S2-C3-Si4-C5 74°; C3-Si4-C7-C8 -82°; C7-C8-C9-Cl10 177° | 0.85

## CSC[Si](C)(C)[C@@H]1[C@H](CCl)CO[C@@H]1C#N

1: C1-S2-C3-Si4 180°; S2-C3-Si4-C5 174°; C3-Si4-C7-C8 176°; C7-C8-C9-Cl10 -179° | 0.00
2: C1-S2-C3-Si4 178°; S2-C3-Si4-C5 62°; C3-Si4-C7-C8 -54°; C7-C8-C9-Cl10 179° | 0.61
3: C1-S2-C3-Si4 -177°; S2-C3-Si4-C5 -178°; C3-Si4-C7-C8 -69°; C7-C8-C9-Cl10 -178° | 0.74
4: C1-S2-C3-Si4 175°; S2-C3-Si4-C5 61°; C3-Si4-C7-C8 -160°; C7-C8-C9-Cl10 178° | 1.18
5: C1-S2-C3-Si4 -167°; S2-C3-Si4-C5 77°; C3-Si4-C7-C8 72°; C7-C8-C9-Cl10 -180° | 1.50

## CSC[Si](C)(C)[C@@H]1[C@H](CCl)CO[C@H]1C#N

1: C1-S2-C3-Si4 -155°; S2-C3-Si4-C5 -175°; C3-Si4-C7-C8 -165°; C7-C8-C9-Cl10 -180° | 0.00
2: C1-S2-C3-Si4 180°; S2-C3-Si4-C5 174°; C3-Si4-C7-C8 58°; C7-C8-C9-Cl10 90° | 1.34
3: C1-S2-C3-Si4 177°; S2-C3-Si4-C5 168°; C3-Si4-C7-C8 165°; C7-C8-C9-Cl10 179° | 1.60
4: C1-S2-C3-Si4 179°; S2-C3-Si4-C5 -61°; C3-Si4-C7-C8 -66°; C7-C8-C9-Cl10 -62° | 2.06
5: C1-S2-C3-Si4 -91°; S2-C3-Si4-C5 55°; C3-Si4-C7-C8 -48°; C7-C8-C9-Cl10 180° | 2.54